A distorted molecule: computed positions (Å) and forces (meV/Å, ±9); atoms in the order of the SMILES, hydrogens last

C=CC[C@H]1C(=O)OC[C@H]1OC(F)(F)F

Energy above the relaxed shape: 2505 meV

| atom | x (Å) | y (Å) | z (Å) | Fx (meV/Å) | Fy (meV/Å) | Fz (meV/Å) |
| --- | --- | --- | --- | --- | --- | --- |
| C1 | -2.151 | -1.847 | -0.809 | -9233 | 1872 | -76 |
| C2 | -0.961 | -1.740 | -0.973 | 9907 | -8894 | 3422 |
| C3 | 0.126 | -1.005 | -1.409 | 1115 | 3598 | -1804 |
| C4 | 1.064 | -0.473 | -0.337 | -204 | -122 | 194 |
| C5 | 2.171 | 0.419 | -0.877 | -20 | 14 | -116 |
| O6 | 2.716 | 0.351 | -1.936 | -22 | -18 | 34 |
| O7 | 2.492 | 1.347 | 0.060 | -13 | -66 | -40 |
| C8 | 1.677 | 1.178 | 1.226 | -30 | 12 | 23 |
| C9 | 0.464 | 0.379 | 0.768 | -13 | 18 | 23 |
| O10 | -0.513 | 1.247 | 0.166 | 26 | -20 | -29 |
| C11 | -1.480 | 1.688 | 0.980 | -38 | 67 | 29 |
| F12 | -2.264 | 2.495 | 0.293 | 12 | -23 | 7 |
| F13 | -2.223 | 0.697 | 1.478 | -5 | -18 | -4 |
| F14 | -0.999 | 2.363 | 2.035 | 6 | -13 | -10 |
| H15 | -2.614 | -0.952 | -1.200 | -1318 | 270 | -8 |
| H16 | -2.800 | -2.602 | -0.390 | 529 | -63 | -12 |
| H17 | -0.396 | -2.921 | -0.447 | -1140 | 2747 | -1178 |
| H18 | 0.747 | -1.451 | -2.188 | -310 | -266 | 98 |
| H19 | -0.418 | -0.177 | -1.861 | 782 | 1006 | -554 |
| H20 | 1.575 | -1.311 | 0.151 | -50 | -70 | 6 |
| H21 | 1.421 | 2.161 | 1.605 | -4 | -12 | -9 |
| H22 | 2.238 | 0.624 | 1.978 | 12 | -13 | 11 |
| H23 | -0.003 | -0.198 | 1.564 | 15 | -8 | -5 |